**Bond lengths and angles (computed, gas phase, atoms numbered as in the SMILES, hydrogens last)**

N#C\C=C/C=C/C=C\C#N

bond    length (Å)
N1#C2   1.159
C2-C3   1.428
C3=C4   1.348
C4-C5   1.442
C5=C6   1.349
C6-C7   1.442
C7=C8   1.348
C8-C9   1.428
C9#N10  1.159

angle      value (degrees)
N1-C2-C3   179.6
C2-C3-C4   122.0
C3-C4-C5   124.3
C4-C5-C6   122.4
C5-C6-C7   122.4
C6-C7-C8   124.3
C7-C8-C9   121.9
C8-C9-N10  179.6

C[C@@H](c1cccc2cnncc12)[C@@H]1CC[C@@H]2CNCN[C@H]2C1

bond     length (Å)
C1-C2    1.531
C2-C3    1.515
C3:C4    1.381
C4:C5    1.409
C5:C6    1.372
C6:C7    1.408
C7:C8    1.421
C8:N9    1.306
N9:N10   1.368
N10:C11  1.309
C11:C12  1.425
C2-C13   1.556
C13-C14  1.539
C14-C15  1.530
C15-C16  1.521
C16-C17  1.526
C17-N18  1.461
N18-C19  1.446
C19-N20  1.464
N20-C21  1.458
C21-C22  1.519
C12:C3   1.424
C22-C13  1.536
C12:C7   1.406
C21-C16  1.523

angle      value (degrees)
C1-C2-C3   111.3
C1-C2-C13  109.8
C3-C2-C13  116.0
C2-C3-C4   121.0
C2-C3-C12  122.0
C4-C3-C12  117.1
C3-C4-C5   122.4
C4-C5-C6   120.6
C5-C6-C7   118.7
C6-C7-C8   122.6
C6-C7-C12  120.7
C8-C7-C12  116.7
C7-C8-N9   125.0
C8-N9-N10  118.7

C=CO[C@@H](S)/C=C\OC(F)(F)F

bond    length (Å)
C1=C2   1.333
C2-O3   1.358
O3-C4   1.412
C4-S5   1.827
C4-C6   1.490
C6=C7   1.325
C7-O8   1.384
O8-C9   1.350
C9-F10  1.333
C9-F11  1.315
C9-F12  1.333

angle       value (degrees)
C1-C2-O3    128.4
C2-O3-C4    117.1
O3-C4-S5    112.7
O3-C4-C6    106.8
S5-C4-C6    106.9
C4-C6-C7    124.1
C6-C7-O8    120.0
C7-O8-C9    115.5
O8-C9-F10   112.0
O8-C9-F11   107.9
O8-C9-F12   112.0
F10-C9-F11  108.9
F10-C9-F12  107.0
F11-C9-F12  108.9

Sc1ccc2ccc(Br)nc2c1

bond     length (Å)
S1-C2    1.759
C2:C3    1.418
C3:C4    1.368
C4:C5    1.414
C5:C6    1.414
C6:C7    1.367
C7:C8    1.415
C8-Br9   1.897
C8:N10   1.296
N10:C11  1.368
C11:C12  1.411
C12:C2   1.375
C11:C5   1.414

angle       value (degrees)
S1-C2-C3    116.4
S1-C2-C12   123.4
C3-C2-C12   120.2
C2-C3-C4    120.3
C3-C4-C5    120.6
C4-C5-C6    123.3
C4-C5-C11   118.9
C6-C5-C11   117.8
C5-C6-C7    119.6
C6-C7-C8    117.3
C7-C8-Br9   117.1
C7-C8-N10   125.9
Br9-C8-N10  117.0
C8-N10-C11  117.1